**Computed conformers of CS(=O)(=O)c1nc2c(s1)[C@](F)([N+](=O)[O-])C[C@@H](OCCO)O2 (gas phase, atoms numbered as in the SMILES, hydrogens last, from a machine-learned potential, ±0.4 kJ/mol)**

conformer	shape	ΔE (kJ/mol)
1	C1-S2-C5-N6 55°; C8-C10-N12-O13 -120°; C15-C16-O17-C18 -171°; C16-O17-C18-C19 174°; O17-C18-C19-O20 -62°	0.0
2	C1-S2-C5-N6 -58°; C8-C10-N12-O13 105°; C15-C16-O17-C18 -173°; C16-O17-C18-C19 172°; O17-C18-C19-O20 -62°	0.4
3	C1-S2-C5-N6 -56°; C8-C10-N12-O13 -121°; C15-C16-O17-C18 -157°; C16-O17-C18-C19 -73°; O17-C18-C19-O20 81°	1.1
4	C1-S2-C5-N6 -56°; C8-C10-N12-O13 -107°; C15-C16-O17-C18 -174°; C16-O17-C18-C19 175°; O17-C18-C19-O20 178°	11.2